Enthalpies of isomers, computed (isolated molecules, 298.15 K, ±0.6 kcal/mol)

**C8H16N2O2**

isomer: enthalpy above the lowest of these (kcal/mol)
- CC(C)(C)CNC(=O)CC(N)=O: 0.0
- CC(C)(C)CC(=O)NCC(N)=O: 1.8
- CC(=O)NCC(C)CNC(C)=O: 3.3
- CC(=O)NCNC(=O)CC(C)C: 4.3
- CC(=O)NCC(=O)NCC(C)C: 6.5
- CC(=O)CCNC(=O)CN(C)C: 31.1
- CC(C)(C)/C=N/OC(=O)CCN: 61.3
- CC(C)/C=N/OC(=O)CN(C)C: 77.3

**C10H15N5**

- c1ccc(/N=N/[C@H]2CCNCNC2)nc1: 0.0
- c1cc(/N=N/C2CCCCCC2)nnn1: 29.7

**C14H16O2**

- O=C(/C=C(\O)C1CCC1)Cc1ccccc1: 0.0
- C=C[C@H](OC(=O)CC1CC1)c1ccccc1: 11.5
- OCC[C@@H]1C=C[C@H](Oc2ccccc2)C=C1: 16.7
- C=C[C@H](C=O)OC/C=C/c1ccc(C)cc1: 26.6

**C9H11NO3**

- O=CN(CO)COc1ccccc1: 0.0
- CC(=O)CN(C=O)Cc1ccco1: 7.5
- N=C(CO)OCOc1ccccc1: 11.2
- CC(=O)COC(=N)Cc1ccco1: 15.1
- CC(=O)ONCOc1ccccc1: 26.6
- O=CN(Cc1ccco1)C[C@H]1CO1: 36.2
- C[C@H](Cc1ccccc1)O[N+](=O)[O-]: 75.9
- O=[N+]([O-])OCCCc1ccccc1: 79.1